Heats of reaction, computed (gas phase, 298.15 K, ±0.4 to 1 kcal/mol)

| reaction | type | heat of reaction (kcal/mol) | Gibbs energy of reaction (kcal/mol) |
| --- | --- | --- | --- |
| BrC1C(Br)C1Br → BrC1C=C1 + bromine (BrBr) | reverse of the addition of bromine to the C=C bond | 41.4 | 30.0 |
| ClC1C=C1 + hydrogen bromide (Br) → BrC1C=C1 + hydrogen chloride (Cl) | reverse of the exchange of bromine for chlorine | -1.6 | -1.6 |
| NC1C=C1 + hydrogen bromide (Br) → BrC1C=C1 + ammonia (N) | reverse of the exchange of bromine for amino | -5.1 | -5.7 |
| bromocyclopropane (BrC1CC1) → BrC1C=C1 + hydrogen ([H][H]) | reverse of the hydrogenation of the C=C bond | 49.5 | 40.4 |
| CC#CCCC=C=O → CC#CC=CC=C=O + hydrogen ([H][H]) | reverse of the hydrogenation of the C=C bond | 21.0 | 12.6 |
| CC#CC1CC=CCC1C=C=O → CC#CC=CC=C=O + 1,3-butadiene (C=CC=C) | reverse of the Diels-Alder reaction with 1,3-butadiene | 32.1 | 17.4 |
| CC#CC(Br)CC=C=O → CC#CC=CC=C=O + hydrogen bromide (Br) | reverse of the addition of hydrogen bromide to the C=C bond | 7.5 | -3.2 |
| CC#CC(Br)C(Br)C=C=O → CC#CC=CC=C=O + bromine (BrBr) | reverse of the addition of bromine to the C=C bond | 18.3 | 6.9 |
| CC(=O)Oc1cc2nc(Cl)ccc2cc1Cl + hydrogen chloride (Cl) → CC(=O)Oc1ccc2ccc(Cl)nc2c1 + chlorine (ClCl) | reverse of the chlorination of the aromatic ring | 27.7 | 27.0 |
| CC(=O)Oc1cc([N+](=O)[O-])c2ccc(Cl)nc2c1 + water (O) → CC(=O)Oc1ccc2ccc(Cl)nc2c1 + nitric acid (O[N+](=O)[O-]) | reverse of the nitration of the aromatic ring with nitric acid | 25.4 | 24.0 |
| O=C(CCl)Oc1ccc2ccc(Cl)nc2c1 + hydrogen chloride (Cl) → CC(=O)Oc1ccc2ccc(Cl)nc2c1 + chlorine (ClCl) | reverse of the chlorination of a saturated carbon | 22.5 | 21.5 |
| CC(=O)Oc1cc(Cl)c2ccc(Cl)nc2c1 + hydrogen chloride (Cl) → CC(=O)Oc1ccc2ccc(Cl)nc2c1 + chlorine (ClCl) | reverse of the chlorination of the aromatic ring | 28.4 | 27.9 |
| C=CC(SCC)c1ccc(C(F)(F)F)cc1 → C=CSC(C=C)c1ccc(C(F)(F)F)cc1 + hydrogen ([H][H]) | reverse of the hydrogenation of the C=C bond | 30.4 | 21.6 |
| C=CC(SC(C)Br)c1ccc(C(F)(F)F)cc1 → C=CSC(C=C)c1ccc(C(F)(F)F)cc1 + hydrogen bromide (Br) | reverse of the addition of hydrogen bromide to the C=C bond | 19.4 | 7.8 |
| C=CSC(CCO)c1ccc(C(F)(F)F)cc1 → C=CSC(C=C)c1ccc(C(F)(F)F)cc1 + water (O) | reverse of the addition of water to the C=C bond | 9.5 | -1.8 |
| C=CCSC=C + Cc1ccc(C(F)(F)F)cc1 → C=CSC(C=C)c1ccc(C(F)(F)F)cc1 + methane (C) | reverse of the exchange of groups with methane | -3.0 | 0.5 |